## Conformers (computed, isolated molecules, atoms numbered as in the SMILES, hydrogens last, machine-learned potential, ±0.1 kcal/mol)

### CCC1=CCC[C@@H]1c1ccncc1

{"conformer": "1", "shape": "C1-C2-C3-C4 -117°; C6-C7-C8-C9 114°", "relative_energy_kcal_per_mol": 0.00}
{"conformer": "2", "shape": "C1-C2-C3-C4 1°; C6-C7-C8-C9 116°", "relative_energy_kcal_per_mol": 0.09}
{"conformer": "3", "shape": "C1-C2-C3-C4 118°; C6-C7-C8-C9 105°", "relative_energy_kcal_per_mol": 0.97}

### Cc1ncoc1NCNC[C@@H]1C[C@@H](B(O)O)NS1

{"conformer": "1", "shape": "O5-C6-N7-C8 111°; C6-N7-C8-N9 -81°; N7-C8-N9-C10 60°; C8-N9-C10-C11 86°; N9-C10-C11-C12 -84°; hydrogen bond O16-H···N3 1.92 Å", "relative_energy_kcal_per_mol": 0.00}
{"conformer": "2", "shape": "O5-C6-N7-C8 -72°; C6-N7-C8-N9 -158°; N7-C8-N9-C10 57°; C8-N9-C10-C11 172°; N9-C10-C11-C12 -69°", "relative_energy_kcal_per_mol": 6.07}
{"conformer": "3", "shape": "O5-C6-N7-C8 163°; C6-N7-C8-N9 -174°; N7-C8-N9-C10 -173°; C8-N9-C10-C11 84°; N9-C10-C11-C12 173°", "relative_energy_kcal_per_mol": 7.55}
{"conformer": "4", "shape": "O5-C6-N7-C8 -104°; C6-N7-C8-N9 59°; N7-C8-N9-C10 -71°; C8-N9-C10-C11 -162°; N9-C10-C11-C12 176°", "relative_energy_kcal_per_mol": 8.29}
{"conformer": "5", "shape": "O5-C6-N7-C8 -164°; C6-N7-C8-N9 61°; N7-C8-N9-C10 -170°; C8-N9-C10-C11 -62°; N9-C10-C11-C12 -70°", "relative_energy_kcal_per_mol": 11.82}

### C[C@@H]1C[C@@H]2SCSC[C@H]2CC[C@@H]1B(O)O

{"conformer": "1", "shape": "C11-C12-B13-O14 -56°; C12-B13-O14-H33 180°; C12-B13-O15-H34 0°; C3 on C4 equatorial; C10 on C9 equatorial", "relative_energy_kcal_per_mol": 0.00}
{"conformer": "2", "shape": "C11-C12-B13-O14 -6°; C12-B13-O14-H33 180°; C12-B13-O15-H34 1°; C3 on C4 equatorial; C10 on C9 equatorial", "relative_energy_kcal_per_mol": 0.41}
{"conformer": "3", "shape": "C11-C12-B13-O14 125°; C12-B13-O14-H33 180°; C12-B13-O15-H34 -179°; C3 on C4 equatorial; C10 on C9 equatorial", "relative_energy_kcal_per_mol": 2.56}
{"conformer": "4", "shape": "C11-C12-B13-O14 -14°; C12-B13-O14-H33 0°; C12-B13-O15-H34 179°", "relative_energy_kcal_per_mol": 3.69}
{"conformer": "5", "shape": "C11-C12-B13-O14 170°; C12-B13-O14-H33 180°; C12-B13-O15-H34 180°", "relative_energy_kcal_per_mol": 5.30}

### C[C@@H]1C[C@@H]2SCSC[C@H]2CC[C@H]1B(O)O

{"conformer": "1", "shape": "C11-C12-B13-O14 92°; C12-B13-O14-H33 4°; C12-B13-O15-H34 -4°; C3 on C4 equatorial; C10 on C9 equatorial", "relative_energy_kcal_per_mol": 0.00}
{"conformer": "2", "shape": "C11-C12-B13-O14 -93°; C12-B13-O14-H33 176°; C12-B13-O15-H34 -177°; C3 on C4 equatorial; C10 on C9 equatorial", "relative_energy_kcal_per_mol": 0.00}
{"conformer": "3", "shape": "C11-C12-B13-O14 65°; C12-B13-O14-H33 -178°; C12-B13-O15-H34 -3°", "relative_energy_kcal_per_mol": 0.01}
{"conformer": "4", "shape": "C11-C12-B13-O14 89°; C12-B13-O14-H33 4°; C12-B13-O15-H34 176°", "relative_energy_kcal_per_mol": 0.07}
{"conformer": "5", "shape": "C11-C12-B13-O14 -142°; C12-B13-O14-H33 -177°; C12-B13-O15-H34 178°; C3 on C4 equatorial; C10 on C9 equatorial", "relative_energy_kcal_per_mol": 3.68}

### C[C@@H]1C[C@H]2SCSC[C@@H]2CC[C@@H]1B(O)O

{"conformer": "1", "shape": "C11-C12-B13-O14 -9°; C12-B13-O14-H33 0°; C12-B13-O15-H34 180°; C3 on C4 equatorial; C10 on C9 equatorial", "relative_energy_kcal_per_mol": 0.00}
{"conformer": "2", "shape": "C11-C12-B13-O14 -13°; C12-B13-O14-H33 0°; C12-B13-O15-H34 179°; C3 on C4 equatorial; C10 on C9 equatorial", "relative_energy_kcal_per_mol": 2.11}
{"conformer": "3", "shape": "C11-C12-B13-O14 -11°; C12-B13-O14-H33 -180°; C12-B13-O15-H34 180°; C3 on C4 equatorial; C10 on C9 equatorial", "relative_energy_kcal_per_mol": 2.64}
{"conformer": "4", "shape": "C11-C12-B13-O14 -10°; C12-B13-O14-H33 180°; C12-B13-O15-H34 180°; C3 on C4 equatorial; C10 on C9 equatorial", "relative_energy_kcal_per_mol": 4.74}